Calculated bond lengths and angles (isolated molecules, atoms numbered as in the SMILES, hydrogens last):

CC[C@@]1(OC(F)(F)F)CCOCC[C@H]1F

bond: length (Å)
C1-C2: 1.523
C2-C3: 1.532
C3-O4: 1.456
O4-C5: 1.334
C5-F6: 1.340
C5-F7: 1.324
C5-F8: 1.340
C3-C9: 1.530
C9-C10: 1.525
C10-O11: 1.412
O11-C12: 1.412
C12-C13: 1.519
C13-C14: 1.512
C14-F15: 1.397
C14-C3: 1.536
C1-H16: 1.088
C1-H17: 1.088
C1-H18: 1.088
C2-H19: 1.090
C2-H20: 1.090
C9-H21: 1.090
C9-H22: 1.091
C10-H23: 1.087
C10-H24: 1.096
C12-H25: 1.089
C12-H26: 1.094
C13-H27: 1.090
C13-H28: 1.092
C14-H29: 1.089

angle: value (degrees)
C1-C2-C3: 116.2
C2-C3-O4: 112.6
C2-C3-C9: 109.0
C2-C3-C14: 110.0
O4-C3-C9: 112.5
O4-C3-C14: 101.2
C9-C3-C14: 111.3
C3-O4-C5: 121.4
O4-C5-F6: 113.2
O4-C5-F7: 108.2
O4-C5-F8: 113.6
F6-C5-F7: 107.3
F6-C5-F8: 106.2
F7-C5-F8: 108.1

C#C[C@@H]1C[C@@H](/C=N/O)SCN1

bond: length (Å)
C1#C2: 1.206
C2-C3: 1.477
C3-C4: 1.532
C4-C5: 1.519
C5-C6: 1.492
C6=N7: 1.272
N7-O8: 1.400
C5-S9: 1.825
S9-C10: 1.805
C10-N11: 1.451
N11-C3: 1.464
C1-H12: 1.062
C3-H13: 1.090
C4-H14: 1.088
C4-H15: 1.090
C5-H16: 1.094
C6-H17: 1.088
O8-H18: 0.960
C10-H19: 1.096
C10-H20: 1.088
N11-H21: 1.012

angle: value (degrees)
C1-C2-C3: 178.3
C2-C3-C4: 110.8
C2-C3-N11: 113.1
C4-C3-N11: 110.6
C3-C4-C5: 112.1
C4-C5-C6: 114.2
C4-C5-S9: 110.6
C6-C5-S9: 107.2
C5-C6-N7: 120.1
C6-N7-O8: 110.5
C5-S9-C10: 95.6
S9-C10-N11: 111.1
C10-N11-C3: 113.3

C#C[C@@H]1C[C@@H](/C=N\O)SCN1

bond: length (Å)
C1#C2: 1.205
C2-C3: 1.469
C3-C4: 1.538
C4-C5: 1.529
C5-C6: 1.497
C6=N7: 1.276
N7-O8: 1.404
C5-S9: 1.819
S9-C10: 1.828
C10-N11: 1.440
N11-C3: 1.465
C1-H12: 1.062
C3-H13: 1.091
C4-H14: 1.091
C4-H15: 1.092
C5-H16: 1.090
C6-H17: 1.083
O8-H18: 0.960
C10-H19: 1.089
C10-H20: 1.087
N11-H21: 1.013

angle: value (degrees)
C1-C2-C3: 177.7
C2-C3-C4: 110.3
C2-C3-N11: 109.8
C4-C3-N11: 114.2
C3-C4-C5: 112.7
C4-C5-C6: 110.7
C4-C5-S9: 111.1
C6-C5-S9: 108.0
C5-C6-N7: 125.9
C6-N7-O8: 111.2
C5-S9-C10: 96.3
S9-C10-N11: 115.2
C10-N11-C3: 113.4

C#C[C@@H]1C[C@H](/C=N/O)SCN1

bond: length (Å)
C1#C2: 1.205
C2-C3: 1.464
C3-C4: 1.536
C4-C5: 1.527
C5-C6: 1.490
C6=N7: 1.273
N7-O8: 1.399
C5-S9: 1.821
S9-C10: 1.828
C10-N11: 1.437
N11-C3: 1.461
C1-H12: 1.062
C3-H13: 1.095
C4-H14: 1.092
C4-H15: 1.092
C5-H16: 1.092
C6-H17: 1.088
O8-H18: 0.960
C10-H19: 1.087
C10-H20: 1.090
N11-H21: 1.013

angle: value (degrees)
C1-C2-C3: 177.7
C2-C3-C4: 109.8
C2-C3-N11: 109.4
C4-C3-N11: 114.7
C3-C4-C5: 112.7
C4-C5-C6: 110.8
C4-C5-S9: 111.1
C6-C5-S9: 107.7
C5-C6-N7: 118.9
C6-N7-O8: 110.7
C5-S9-C10: 96.1
S9-C10-N11: 115.7
C10-N11-C3: 112.7

COC[SiH2]NC(C)=O

bond: length (Å)
C1-O2: 1.409
O2-C3: 1.419
C3-Si4: 1.872
Si4-N5: 1.747
N5-C6: 1.368
C6-C7: 1.506
C6=O8: 1.220
C1-H9: 1.086
C1-H10: 1.094
C1-H11: 1.094
C3-H12: 1.099
C3-H13: 1.096
Si4-H14: 1.471
Si4-H15: 1.474
N5-H16: 1.006
C7-H17: 1.090
C7-H18: 1.084
C7-H19: 1.089

angle: value (degrees)
C1-O2-C3: 111.6
O2-C3-Si4: 108.2
C3-Si4-N5: 111.5
Si4-N5-C6: 119.3
N5-C6-C7: 116.9
N5-C6-O8: 120.1
C7-C6-O8: 123.0